**Electron affinities of radicals, computed (gas phase, 298.15 K, ±0.5 kcal/mol)**

| radical | anion | electron affinity (kcal/mol) |
| --- | --- | --- |
| C=COCC(=C)C[NH] | C=COCC(=C)C[NH-] | 24.7 |